Relaxed molecules, calculated positions (Å). Atoms in the order of the SMILES, hydrogens last

N#CC/C=N/OC(=O)C[C@H]1CO1:

20
N#CC/C=N/OC(=O)C[C@H]1CO1
N 2.331 -4.642 -2.385
C 2.372 -3.488 -2.420
C 2.427 -2.025 -2.431
C 1.926 -1.454 -1.138
N 0.995 -0.591 -1.205
O 0.670 -0.167 0.099
C -0.323 0.785 0.105
O -0.837 1.241 -0.870
C -0.634 1.139 1.534
C -1.711 2.180 1.617
C -3.110 1.800 1.773
O -2.350 2.283 2.889
H 1.824 -1.639 -3.251
H 3.463 -1.724 -2.595
H 2.357 -1.775 -0.195
H 0.282 1.489 2.013
H -0.941 0.238 2.065
H -1.492 3.130 1.147
H -3.368 0.749 1.820
H -3.886 2.468 1.426

Bonds of each atom but hydrogen, with their lengths:
N1: C2 1.155
C2: N1 1.155, C3 1.464
C3: C2 1.464, C4 1.500, H13 1.089, H14 1.091
C4: C3 1.500, N5 1.271, H15 1.085
N5: C4 1.271, O6 1.409
O6: N5 1.409, C7 1.376
C7: O6 1.376, O8 1.193, C9 1.505
O8: C7 1.193
C9: C7 1.505, C10 1.500, H16 1.091, H17 1.090
C10: C9 1.500, C11 1.458, O12 1.427, H18 1.082
C11: C10 1.458, O12 1.434, H19 1.083, H20 1.081
O12: C10 1.427, C11 1.434

Double bonds: C4=N5, C7=O8
Triple bond: N1#C2

[N-]=[N+]=C[C@H]1C[C@H](N)CO1:

18
[N-]=[N+]=C[C@H]1C[C@H](N)CO1
N 3.019 2.804 -1.203
N 2.076 2.180 -1.331
C 0.976 1.497 -1.445
C 0.580 0.582 -0.347
C -0.925 0.456 -0.156
C -1.040 -0.869 0.584
N -0.737 -0.650 1.998
C 0.083 -1.682 -0.061
O 1.004 -0.760 -0.637
H 0.539 1.478 -2.430
H 1.045 0.909 0.586
H -1.414 0.394 -1.130
H -1.346 1.291 0.400
H -2.010 -1.347 0.416
H -1.478 -0.121 2.440
H -0.672 -1.533 2.488
H -0.297 -2.328 -0.854
H 0.597 -2.299 0.680

Bonds of each atom but hydrogen, with their lengths:
N1: N2 1.138
N2: N1 1.138, C3 1.300
C3: N2 1.300, C4 1.483, H10 1.078
C4: C3 1.483, C5 1.522, O9 1.437, H11 1.093
C5: C4 1.522, C6 1.522, H12 1.092, H13 1.088
C6: C5 1.522, N7 1.463, C8 1.529, H14 1.094
N7: C6 1.463, H15 1.012, H16 1.012
C8: C6 1.529, O9 1.425, H17 1.091, H18 1.093
O9: C4 1.437, C8 1.425

Double bonds: N1=N2, N2=C3

O=C1NC(=O)[C@H](C(F)F)[C@H]1c1ccco1:

22
O=C1NC(=O)[C@H](C(F)F)[C@H]1c1ccco1
O 0.857 0.940 2.524
C 0.599 0.032 1.785
N 0.246 -1.248 2.182
C -0.016 -2.125 1.153
O -0.313 -3.286 1.268
C 0.147 -1.356 -0.151
C 1.119 -2.084 -1.047
F 2.346 -2.111 -0.458
F 1.256 -1.410 -2.215
C 0.608 0.054 0.252
C -0.228 1.154 -0.282
C 0.040 2.268 -1.003
C -1.213 2.940 -1.180
C -2.139 2.180 -0.551
O -1.558 1.080 0.006
H 0.197 -1.518 3.151
H -0.823 -1.335 -0.649
H 0.820 -3.107 -1.258
H 1.640 0.228 -0.053
H 1.007 2.573 -1.360
H -1.395 3.860 -1.704
H -3.199 2.270 -0.411

Bonds of each atom but hydrogen, with their lengths:
O1: C2 1.199
C2: O1 1.199, N3 1.386, C10 1.533
N3: C2 1.386, C4 1.377, H16 1.007
C4: N3 1.377, O5 1.204, C6 1.523
O5: C4 1.204
C6: C4 1.523, C7 1.509, C10 1.537, H17 1.091
C7: C6 1.509, F8 1.361, F9 1.355, H18 1.086
F8: C7 1.361
F9: C7 1.355
C10: C2 1.533, C6 1.537, C11 1.481, H19 1.090
C11: C10 1.481, C12 1.354, O15 1.363
C12: C11 1.354, C13 1.433, H20 1.075
C13: C12 1.433, C14 1.353, H21 1.074
C14: C13 1.353, O15 1.363, H22 1.073
O15: C11 1.363, C14 1.363

Double bonds: O1=C2, C4=O5
Aromatic bonds: C11:C12, C11:O15, C12:C13, C13:C14, C14:O15